Reaction thermochemistry, calculated (isolated molecules, 298.15 K, ±0.6 kcal/mol)

| reaction | heat of reaction (kcal/mol) | Gibbs energy of reaction (kcal/mol) | log10 K |
| --- | --- | --- | --- |
| CC(=O)NCC(F)CCl + hydrogen chloride (Cl) ⇌ CC(=O)NCC(C)F + chlorine (ClCl) | 26.0 | 25.3 | -18.6 |